Bond lengths and angles of Cc1c(Cl)cccc1C[Si](C)(C)C (computed, isolated molecules, atoms numbered as in the SMILES, hydrogens last):

bond      length (Å)
C1-C2     1.502
C2:C3     1.399
C3-Cl4    1.738
C3:C5     1.386
C5:C6     1.388
C6:C7     1.386
C7:C8     1.398
C8-C9     1.504
C9-Si10   1.891
Si10-C11  1.869
Si10-C12  1.867
Si10-C13  1.867
C8:C2     1.407

angle        value (degrees)
C1-C2-C3     119.4
C1-C2-C8     123.1
C3-C2-C8     117.5
C2-C3-Cl4    119.1
C2-C3-C5     123.3
Cl4-C3-C5    117.6
C3-C5-C6     118.5
C5-C6-C7     119.8
C6-C7-C8     121.7
C7-C8-C9     118.2
C7-C8-C2     119.3
C9-C8-C2     122.5
C8-C9-Si10   113.3
C9-Si10-C11  107.9